Calculated acidities of OC(CF)C(O)CCl (isolated molecules, 298.15 K, ±0.5 kcal/mol)

{"ion_formed": "[O-]C(CCl)C(O)CF", "atom": "O", "deprotonation_enthalpy_kcal_per_mol": 351.1}
{"ion_formed": "[O-]C(CF)C(O)CCl", "atom": "O", "deprotonation_enthalpy_kcal_per_mol": 351.6}